Isomers (computed, gas phase, 298.15 K, ±0.6 kcal/mol):

**C12H19O2P**

isomer                        relative enthalpy (kcal/mol)
CCc1cc(P(C)C)cc(OC)c1OC       8.7
COc1ccc([C@@H](CO)CP(C)C)cc1  0.0
CP(C)COCOCCc1ccccc1           5.4

**C10H9N3O**

isomer                       relative enthalpy (kcal/mol)
NC(=O)c1cc(-c2ccccc2)n[nH]1  20.8
NC(=O)c1cc(-c2ccccc2)[nH]n1  20.2
NC(=O)c1ccc2ccc(N)cc2n1      1.9
NC(=O)c1ccc2ccc(N)nc2c1      0.0